Tautomers (calculated, gas phase, 298.15 K, ±0.4 to 0.9 kcal/mol)

tautomer A: tautomer B | ΔH (A to B) (kcal/mol) | ΔG (A to B) (kcal/mol)
NC(=O)C(O)Cc1nc(OC(=O)n2ncnn2)cnc1O: NC(O)C(=O)Cc1nc(OC(=O)n2ncnn2)c[nH]c1=O | 18.4 | 17.4
NC(=O)C(O)Cc1nc(OC(=O)n2ncnn2)cnc1O: N=C(O)C(O)CC1N=C(OC(=O)n2ncnn2)C=NC1=O | 39.0 | 38.5
NC(=O)C(O)Cc1nc(OC(=O)n2ncnn2)cnc1O: N=C(O)C(O)C=C1NC(OC(=O)n2ncnn2)=CNC1=O | 29.2 | 28.7
NC(=O)C(O)Cc1nc(OC(=O)n2ncnn2)cnc1O: N=C(O)C(O)Cc1nc(OC(=O)n2ncnn2)cnc1O | 13.8 | 13.5
O=C(O)C1CCCC1CO: OCC1CCCC1=C(O)O | 20.4 | 20.6
NC(=O)C1(F)CCOC1: N=C(O)C1(F)CCOC1 | 13.0 | 13.3
O=C1C(CCl)CCC1C1CCC1: OC1=C(CCl)CCC1C1CCC1 | 10.4 | 9.8
O=C1C(CCl)CCC1C1CCC1: OC1=C(C2CCC2)CCC1CCl | 10.2 | 10.1
CCc1cc(S)on1: CCC1=NOC(=S)C1 | 5.7 | 6.8
CCc1cc(S)on1: CCc1cc(=S)o[nH]1 | 9.3 | 10.5
C#CCC(=O)N(C)CC(=O)OC: C#CC=C(O)N(C)C=C(O)OC | 37.6 | 38.0
C#CCC(=O)N(C)CC(=O)OC: C#CC=C(O)N(C)CC(=O)OC | 14.1 | 14.4
C#CCC(=O)N(C)CC(=O)OC: C#CCC(=O)N(C)C=C(O)OC | 22.3 | 22.6